Computed geometry and vibrations (isolated molecules, Å, at the energy minimum):

C#CCC/C(O)=C/CCl, C7H9ClO

Harmonic vibrations (cm^-1): 29, 59, 85, 125, 194, 221, 284, 337, 339, 425, 443, 526, 557, 649, 660, 670, 723, 792, 832, 847, 939, 966, 1010, 1050, 1112, 1174, 1205, 1236, 1242, 1286, 1348, 1358, 1391, 1404, 1483, 1483, 1496, 1754, 2170, 3043, 3055, 3101, 3101, 3117, 3173, 3206, 3457, 3753
Zero-point energy: 3.900 eV
Entropy at 298.15 K (vibrations below 60 cm^-1 counted as 60): 420.1 J/(mol K)
Rotational constants (GHz): 2.868, 0.565, 0.548

18
C#CCC/C(O)=C/CCl C7H9ClO
C 2.8403 0.1918 1.8215
C 1.8112 -0.4286 1.7146
C 0.5676 -1.1734 1.5162
C 0.1858 -1.3101 0.0318
C -0.2204 -0.0168 -0.6054
O 0.7273 0.9599 -0.6914
C -1.4428 0.1957 -1.1059
C -1.8565 1.4801 -1.7182
Cl -3.1551 2.2653 -0.7388
H 3.7454 0.7344 1.9411
H -0.2397 -0.6801 2.0586
H 0.6880 -2.1685 1.9444
H 1.0315 -1.7376 -0.5119
H -0.6478 -2.0047 -0.0480
H 1.4550 0.7594 -0.0920
H -2.1684 -0.6022 -1.0494
H -2.2863 1.3498 -2.7067
H -1.0350 2.1855 -1.7608

C#CCC/C(O)=C\CCl, C7H9ClO

Harmonic vibrations (cm^-1): 32, 39, 73, 127, 161, 232, 312, 336, 355, 426, 461, 500, 537, 641, 644, 654, 698, 774, 837, 845, 907, 980, 1007, 1052, 1116, 1168, 1198, 1235, 1248, 1277, 1306, 1353, 1368, 1446, 1484, 1490, 1514, 1734, 2176, 3058, 3070, 3102, 3110, 3134, 3149, 3179, 3462, 3824
Zero-point energy: 3.895 eV
Entropy at 298.15 K (vibrations below 60 cm^-1 counted as 60): 421.9 J/(mol K)
Rotational constants (GHz): 1.779, 0.798, 0.640

18
C#CCC/C(O)=C\CCl C7H9ClO
C -0.3249 -0.9042 -2.6192
C -0.4931 -1.3370 -1.5069
C -0.6611 -1.8361 -0.1438
C 0.1072 -0.9884 0.8823
C -0.4565 0.3875 1.0105
O -1.6433 0.3489 1.6871
C 0.0674 1.5232 0.5369
C 1.3213 1.6030 -0.2453
Cl 2.6960 2.2260 0.7551
H -0.1900 -0.5352 -3.6054
H -0.3078 -2.8661 -0.0954
H -1.7199 -1.8435 0.1146
H 0.0284 -1.4694 1.8576
H 1.1603 -0.9475 0.6171
H -2.0112 1.2355 1.7247
H -0.4442 2.4586 0.7355
H 1.2333 2.3016 -1.0710
H 1.6380 0.6432 -0.6345

c1cc2c(cc1OC[C@@H]1CCCO1)NCNC2, C13H18N2O2

Harmonic vibrations (cm^-1): 27, 38, 50, 83, 101, 119, 158, 207, 242, 250, 263, 316, 346, 371, 411, 455, 457, 502, 518, 537, 593, 601, 636, 688, 716, 717, 766, 787, 812, 838, 850, 869, 891, 908, 939, 945, 950, 967, 977, 1007, 1016, 1024, 1058, 1086, 1115, 1123, 1127, 1149, 1164, 1174, 1201, 1215, 1222, 1229, 1253, 1255, 1279, 1288, 1290, 1317, 1329, 1333, 1348, 1354, 1375, 1379, 1380, 1397, 1433, 1442, 1494, 1494, 1499, 1505, 1516, 1519, 1521, 1533, 1553, 1642, 1666, 2996, 3008, 3010, 3026, 3050, 3062, 3066, 3073, 3083, 3104, 3111, 3120, 3130, 3165, 3198, 3211, 3519, 3582
Zero-point energy: 8.227 eV
Entropy at 298.15 K (vibrations below 60 cm^-1 counted as 60): 513.1 J/(mol K)
Rotational constants (GHz): 1.331, 0.182, 0.168

35
c1cc2c(cc1OC[C@@H]1CCCO1)NCNC2 C13H18N2O2
C -0.3194 1.6615 1.5734
C 0.8597 2.0696 2.1691
C 2.1080 1.6863 1.6786
C 2.1520 0.8650 0.5509
C 0.9665 0.4360 -0.0631
C -0.2590 0.8360 0.4480
O -1.4586 0.4719 -0.0847
C -1.4423 -0.4051 -1.1946
C -2.8848 -0.6987 -1.5502
C -3.5921 -1.5734 -0.5132
C -3.4480 -2.9735 -1.1060
C -3.5664 -2.6712 -2.5879
O -2.8699 -1.4407 -2.7723
N 3.3849 0.4253 0.0587
C 4.5349 1.2318 0.4543
N 4.5741 1.4125 1.8840
C 3.3910 2.1441 2.3351
H -1.2839 1.9595 1.9568
H 0.8156 2.7056 3.0450
H 1.0306 -0.2073 -0.9288
H -0.9414 0.0551 -2.0498
H -0.9230 -1.3358 -0.9433
H -3.4074 0.2466 -1.7071
H -3.1482 -1.4607 0.4734
H -4.6452 -1.3020 -0.4457
H -2.4644 -3.3895 -0.8872
H -4.2051 -3.6693 -0.7508
H -4.6156 -2.5526 -2.8772
H -3.1047 -3.4133 -3.2349
H 3.3646 0.1899 -0.9212
H 5.4366 0.7247 0.1184
H 4.5031 2.2300 0.0025
H 4.5860 0.4978 2.3181
H 3.5548 3.2059 2.1344
H 3.3171 2.0383 3.4174